# Proton affinities of CC(C)(C#CC12OCOC1CCC(C(F)(F)F)O2)C=O (calculated, isolated molecules, 298.15 K, ±0.7 kcal/mol)

{"ion_formed": "CC(C)(C#CC12OC[OH+]C1CCC(C(F)(F)F)O2)C=O", "atom": "O", "proton_affinity_kcal_per_mol": 202.8}
{"ion_formed": "CC(C)(C#CC12OC(C(F)(F)F)CCC1OC[OH+]2)C=O", "atom": "O", "proton_affinity_kcal_per_mol": 200.2}
{"ion_formed": "CC(C)(C#CC12OCOC1CCC(C(F)(F)F)O2)C=[OH+]", "atom": "O", "proton_affinity_kcal_per_mol": 196.6}